# Computed reaction enthalpies from bond strengths (isolated molecules, 298.15 K, bond dissociation enthalpies in kcal/mol, ±0.5 kcal/mol)

C#CCNC(=O)NCF + hydrogen ([H][H]) → acetylene (C#C) + CNC(=O)NCF
Broken: C-C in C#CCNC(=O)NCF 117.0, H-H in hydrogen ([H][H]) 104.1
Formed: C-H in acetylene (C#C) 133.2, C-H in CNC(=O)NCF 94.6
ΔH = 221.1 - 227.8 = -6.7 kcal/mol

C=CNC(=O)NBr + methane (C) → C=CNC(C)=O + NBr
Broken: C-N in C=CNC(=O)NBr 83.4, C-H in methane (C) 104.7
Formed: C-C in C=CNC(C)=O 89.1, N-H in NBr 93.5
ΔH = 188.1 - 182.6 = 5.5 kcal/mol